# Enthalpies of isomers of C13H21N7O4 (computed, isolated molecules, 298.15 K, from a machine-learned potential, ±4 kJ/mol)

| isomer | ΔH relative to the lowest isomer listed (kJ/mol) |
| --- | --- |
| CN1C[C@@H](CN)[C@@H]2O[C@H](Oc3nc[nH]c3N(C(N)=O)C(N)=O)C[C@@H]21 | 0 |
| CC(=O)N[C@@H]1[C@@H](OC(=O)c2ncn[nH]2)CCC[C@]1(NN)NC(C)=O | 27 |
| CO[C@@H]1C[C@H](C(=O)OC2CNCNC2)C[C@@H]1NC(=O)c1nn[nH]n1 | 214 |
| CC(C)[C@@](C)(CO)[N@@]1[C@@H]2N[C@H](CC(=O)c3nnn[nH]3)O[C@@]21C(N)=O | 323 |
| C=C[C@@]1(CN)N[C@@H](CNO)N[C@H](OCC=O)[C@H]1/N=C/c1ncon1 | 587 |